## Tautomeric equilibria, computed (gas phase, 298.15 K, from a machine-learned potential, ±0.6 kcal/mol)

tautomer A: tautomer B | ΔH (A to B) (kcal/mol) | ΔG (A to B) (kcal/mol) | B at equilibrium (%)
CC(C)(C)COC(=O)NCc1ccccc1: CC(C)(C)COC(O)=NCc1ccccc1 | 19.7 | 19.6 | <1
CCNc1cccc(OC(C)=O)c1: C=C(O)Oc1cccc(NCC)c1 | 24.2 | 24.7 | <1
C#CCOC(=O)C(O)Cc1ccccc1: C#CCOC(O)C(O)=Cc1ccccc1 | 21.2 | 21.1 | <1
C#CCOC(=O)C(O)Cc1ccccc1: C#CCOC(O)=C(O)Cc1ccccc1 | 24.4 | 24.2 | <1
C#CCOC(=O)C(O)Cc1ccccc1: C#CCOC(O)C(=O)Cc1ccccc1 | 12.3 | 12.1 | <1
CC(=O)Nc1ccc(C(C)(C)C)nn1: CC(O)=Nc1ccc(C(C)(C)C)nn1 | 5.2 | 6.0 | <1
CC(=O)Nc1ccc(C(C)(C)C)nn1: CC(=O)N=c1ccc(C(C)(C)C)n[nH]1 | 3.6 | 4.0 | <1
CC(=O)Nc1ccc(C(C)(C)C)nn1: C=C(O)N=c1ccc(C(C)(C)C)n[nH]1 | 28.1 | 28.8 | <1
CC(=O)Nc1ccc(C(C)(C)C)nn1: C=C(O)Nc1ccc(C(C)(C)C)nn1 | 22.1 | 22.9 | <1
C=CC1=CC1CC(=O)O: C=CC1=CC1C=C(O)O | 25.2 | 25.0 | <1
CCN1CC(S)CC1=O: CCN1CC(S)C=C1O | 26.3 | 26.6 | <1